Distorted molecules: computed positions (Å), relaxed positions (Å), forces (eV/Å, ±0.009) and work on the way back, half of force times distance (eV); atoms in the order of the SMILES, hydrogens last

## CCC(=O)OC(=O)Cc1ccc(C#N)cc1

C1: at (-0.360, 1.306, 2.987); relaxed (-0.356, 1.427, 2.995); force (-0.231, 5.595, -2.801); work (0.327)
C2: at (0.870, 1.205, 1.989); relaxed (0.792, 1.171, 2.038); force (-5.834, -6.731, 3.936); work (0.438)
C3: at (0.619, 1.765, 0.747); relaxed (0.578, 1.816, 0.703); force (-4.636, 2.622, -2.518); work (0.217)
O4: at (-0.396, 2.397, 0.396); relaxed (-0.372, 2.465, 0.367); force (2.249, -1.140, 0.615); work (-0.021)
O5: at (1.626, 1.480, -0.002); relaxed (1.652, 1.592, -0.117); force (3.951, 0.590, -4.074); work (0.319)
C6: at (1.624, 1.784, -1.447); relaxed (1.524, 1.748, -1.494); force (-1.650, 0.568, -1.121); work (0.099)
O7: at (2.465, 2.366, -2.110); relaxed (2.435, 2.216, -2.100); force (-1.781, -1.799, 2.919); work (0.176)
C8: at (0.251, 1.204, -2.017); relaxed (0.268, 1.180, -2.122); force (3.805, -0.439, -4.323); work (0.265)
C9: at (-0.100, -0.161, -1.620); relaxed (-0.124, -0.152, -1.537); force (-3.104, -2.746, 3.192); work (0.157)
C10: at (-1.443, -0.316, -0.787); relaxed (-1.323, -0.309, -0.843); force (9.268, 12.213, -8.395); work (0.834)
C11: at (-1.682, -1.405, -0.452); relaxed (-1.666, -1.537, -0.293); force (-2.339, -18.778, 7.798); work (1.841)
C12: at (-0.715, -2.641, -0.353); relaxed (-0.801, -2.622, -0.432); force (0.633, 3.172, -3.399); work (0.137)
C13: at (-1.216, -3.894, 0.144); relaxed (-1.147, -3.891, 0.142); force (1.401, 2.488, -0.795); work (0.053)
N14: at (-1.472, -4.908, 0.609); relaxed (-1.425, -4.914, 0.609); force (-0.681, -1.711, 0.689); work (-0.011)
C15: at (0.568, -2.479, -1.152); relaxed (0.401, -2.478, -1.128); force (-6.502, -5.152, 5.038); work (0.601)
C16: at (0.708, -1.372, -1.789); relaxed (0.730, -1.248, -1.676); force (-3.462, 7.452, 0.042); work (0.426)
H17: at (-0.183, 1.020, 3.948); relaxed (-0.164, 0.945, 3.951); force (0.422, -1.971, 2.231); work (0.081)
H18: at (-0.484, 2.479, 3.230); relaxed (-0.489, 2.494, 3.167); force (0.139, -2.114, -0.815); work (0.009)
H19: at (-1.329, 1.094, 2.506); relaxed (-1.288, 1.038, 2.593); force (0.653, -0.556, 0.497); work (0.051)
H20: at (1.665, 1.580, 2.420); relaxed (1.743, 1.535, 2.430); force (4.224, 1.543, 2.025); work (0.140)
H21: at (0.919, -0.018, 1.948); relaxed (0.934, 0.104, 1.852); force (0.676, 2.929, -0.585); work (0.212)
H22: at (0.509, 1.100, -3.170); relaxed (0.485, 1.094, -3.184); force (-0.220, 0.321, 1.931); work (-0.012)
H23: at (-0.500, 1.947, -2.063); relaxed (-0.531, 1.905, -1.989); force (-0.824, 0.543, 0.813); work (0.031)
H24: at (-1.972, 0.535, -0.764); relaxed (-1.985, 0.537, -0.724); force (-2.148, 2.704, 0.463); work (0.026)
H25: at (-2.519, -1.700, 0.173); relaxed (-2.595, -1.659, 0.243); force (-0.622, 0.430, -0.320); work (0.021)
H26: at (1.060, -3.395, -1.235); relaxed (1.064, -3.323, -1.234); force (1.579, -0.805, -0.263); work (-0.026)
H27: at (1.568, -1.067, -2.117); relaxed (1.662, -1.135, -2.213); force (5.035, 0.771, -2.781); work (0.344)

Sum of the work: 6.736 eV. Energy above the relaxed shape: 6.803 eV

## CC(=O)OCc1ccc([N+](=O)[O-])cc1

C1: at (3.061, 0.899, 2.195); relaxed (3.094, 0.895, 2.188); force (0.362, 4.944, -8.821); work (0.027)
C2: at (2.364, -0.075, 1.383); relaxed (2.365, -0.165, 1.421); force (-4.292, -0.514, 4.329); work (0.103)
O3: at (2.706, -0.687, 0.487); relaxed (2.764, -0.710, 0.424); force (2.715, -2.385, -5.257); work (0.272)
O4: at (1.090, -0.478, 1.951); relaxed (1.173, -0.437, 1.992); force (3.292, 4.359, 2.410); work (0.275)
C5: at (0.436, -1.451, 1.311); relaxed (0.366, -1.411, 1.304); force (-8.648, 5.424, 2.103); work (0.404)
C6: at (-0.391, -0.843, 0.238); relaxed (-0.429, -0.770, 0.202); force (-3.866, 0.978, -1.421); work (0.135)
C7: at (-0.039, -0.763, -1.138); relaxed (0.028, -0.794, -1.115); force (6.183, -4.818, 3.165); work (0.318)
C8: at (-0.696, -0.259, -2.142); relaxed (-0.701, -0.180, -2.125); force (-1.498, 2.104, -2.353); work (0.067)
C9: at (-1.821, 0.437, -1.743); relaxed (-1.886, 0.456, -1.791); force (1.010, 1.184, -7.446); work (0.157)
N10: at (-2.651, 1.231, -2.923); relaxed (-2.662, 1.112, -2.852); force (-0.009, -3.104, 8.052); work (0.471)
O11: at (-2.161, 1.193, -3.955); relaxed (-2.227, 1.051, -3.992); force (1.431, 0.845, -5.495); work (-0.006)
O12: at (-3.734, 1.556, -2.498); relaxed (-3.695, 1.679, -2.529); force (-1.072, 1.307, -1.386); work (0.081)
C13: at (-2.246, 0.509, -0.564); relaxed (-2.369, 0.497, -0.492); force (-5.808, 0.132, 8.419); work (0.659)
C14: at (-1.718, -0.297, 0.535); relaxed (-1.629, -0.124, 0.502); force (3.430, 1.402, -2.222); work (0.311)
H15: at (3.033, 0.664, 3.090); relaxed (3.111, 0.646, 3.246); force (0.115, -2.207, 8.458); work (0.684)
H16: at (2.488, 1.881, 2.079); relaxed (2.564, 1.839, 2.078); force (0.776, -1.148, 0.240); work (0.053)
H17: at (4.072, 1.061, 1.734); relaxed (4.102, 0.992, 1.802); force (-0.946, -0.258, 0.832); work (0.023)
H18: at (1.010, -2.137, 1.125); relaxed (1.008, -2.198, 0.917); force (5.779, -7.703, -2.748); work (0.515)
H19: at (-0.365, -1.759, 2.040); relaxed (-0.291, -1.810, 2.071); force (1.017, -0.319, -0.406); work (0.039)
H20: at (0.990, -1.370, -1.293); relaxed (0.966, -1.279, -1.341); force (-2.302, 1.636, -0.149); work (0.106)
H21: at (-0.370, -0.187, -3.166); relaxed (-0.368, -0.184, -3.150); force (0.138, -0.363, 0.000); work (0.000)
H22: at (-3.287, 1.060, -0.371); relaxed (-3.299, 1.001, -0.284); force (2.569, -1.074, -0.441); work (-0.003)
H23: at (-2.026, -0.097, 1.546); relaxed (-1.986, -0.108, 1.523); force (-0.380, -0.420, 0.140); work (-0.007)

Sum of the work: 4.684 eV. Energy above the relaxed shape: 4.514 eV

## C[S@@](=O)[C@@H]1C[C@@H]1CC(=O)O

C1: at (-0.487, 2.463, 1.890); relaxed (-0.548, 2.365, 1.887); force (-0.642, -3.011, 0.803); work (0.166)
S2: at (-1.083, 1.096, 0.630); relaxed (-0.965, 1.179, 0.605); force (2.399, 3.270, -0.875); work (0.288)
O3: at (-0.602, 1.751, -0.655); relaxed (-0.642, 1.838, -0.688); force (-1.611, -0.062, -0.242); work (0.034)
C4: at (0.307, 0.155, 0.892); relaxed (0.381, 0.056, 0.975); force (2.585, -4.613, 5.745); work (0.562)
C5: at (1.727, 0.343, 0.289); relaxed (1.699, 0.273, 0.292); force (0.513, -0.737, 1.373); work (0.021)
C6: at (0.967, -0.876, -0.022); relaxed (0.863, -0.930, -0.047); force (-5.033, -2.374, -2.419); work (0.356)
C7: at (0.153, -0.989, -1.469); relaxed (0.234, -1.055, -1.406); force (3.732, -10.371, 7.007); work (0.714)
C8: at (-1.059, -2.059, -1.432); relaxed (-1.002, -1.909, -1.376); force (4.472, 6.511, 5.858); work (0.780)
O9: at (-1.552, -2.272, -0.347); relaxed (-1.501, -2.395, -0.395); force (-1.047, -2.094, -0.988); work (0.126)
O10: at (-1.425, -2.025, -2.607); relaxed (-1.515, -2.080, -2.611); force (-7.119, -5.442, -3.585); work (0.477)
H11: at (0.618, 2.716, 1.560); relaxed (0.482, 2.684, 1.742); force (-2.292, -0.821, 1.059); work (0.265)
H12: at (-0.719, 1.682, 2.996); relaxed (-0.689, 1.907, 2.865); force (1.004, 3.273, -2.999); work (0.580)
H13: at (-1.191, 3.299, 1.642); relaxed (-1.229, 3.205, 1.767); force (0.584, -0.703, 0.942); work (0.081)
H14: at (0.248, -0.360, 2.178); relaxed (0.357, -0.272, 2.007); force (0.289, 1.753, -3.820); work (0.419)
H15: at (1.740, 1.175, -0.408); relaxed (1.710, 1.065, -0.446); force (0.389, -0.417, -0.181); work (0.021)
H16: at (2.638, 0.016, 0.868); relaxed (2.602, 0.145, 0.869); force (-1.089, 1.464, -0.233); work (0.114)
H17: at (1.017, -2.005, 0.385); relaxed (1.179, -1.870, 0.385); force (0.715, 3.053, -0.594); work (0.264)
H18: at (0.868, -1.508, -2.006); relaxed (0.932, -1.503, -2.115); force (1.551, -0.478, -1.898); work (0.152)
H19: at (-0.064, -0.166, -1.792); relaxed (-0.042, -0.079, -1.806); force (-2.766, 8.931, -3.757); work (0.384)
H20: at (-2.411, -2.755, -2.465); relaxed (-2.304, -2.625, -2.505); force (3.365, 2.868, -1.195); work (0.390)

Sum of the work: 6.194 eV. Energy above the relaxed shape: 6.881 eV

## CCCC(=O)C(=O)CC(N)=O

C1: at (3.456, 1.337, -0.517); relaxed (3.456, 1.337, -0.517); force (-0.014, -0.082, 0.009); work (0.000)
C2: at (2.042, 1.422, 0.041); relaxed (2.042, 1.422, 0.041); force (-0.115, 0.079, 0.024); work (0.000)
C3: at (1.411, 0.049, 0.175); relaxed (1.411, 0.049, 0.175); force (0.042, -0.399, 0.121); work (0.000)
C4: at (0.006, 0.083, 0.690); relaxed (0.006, 0.083, 0.690); force (-0.104, 1.538, -0.733); work (0.000)
O5: at (-0.609, 1.087, 0.971); relaxed (-0.609, 1.087, 0.971); force (0.053, 1.592, 0.350); work (0.000)
C6: at (-0.807, -1.073, 0.850); relaxed (-0.679, -1.268, 0.914); force (7.631, -10.108, 2.916); work (1.567)
O7: at (-0.042, -2.242, 1.233); relaxed (-0.042, -2.242, 1.233); force (-3.769, 6.015, -1.851); work (0.000)
C8: at (-2.181, -1.262, 0.759); relaxed (-2.181, -1.262, 0.759); force (-2.968, 1.086, -0.486); work (0.000)
C9: at (-2.504, -0.859, -0.666); relaxed (-2.504, -0.859, -0.666); force (-0.711, 0.143, -0.515); work (0.000)
N10: at (-3.813, -0.637, -0.932); relaxed (-3.813, -0.637, -0.932); force (0.066, -0.021, -0.051); work (0.000)
O11: at (-1.632, -0.776, -1.512); relaxed (-1.632, -0.776, -1.512); force (-0.097, 0.001, 0.132); work (0.000)
H12: at (3.900, 2.325, -0.618); relaxed (3.900, 2.325, -0.618); force (-0.009, 0.018, 0.004); work (0.000)
H13: at (3.459, 0.865, -1.500); relaxed (3.459, 0.865, -1.500); force (0.003, 0.010, 0.020); work (0.000)
H14: at (4.099, 0.746, 0.137); relaxed (4.099, 0.746, 0.137); force (-0.013, 0.010, -0.018); work (0.000)
H15: at (1.417, 2.040, -0.605); relaxed (1.417, 2.040, -0.605); force (0.022, 0.001, 0.010); work (0.000)
H16: at (2.049, 1.912, 1.015); relaxed (2.049, 1.912, 1.015); force (0.006, 0.010, 0.004); work (0.000)
H17: at (1.989, -0.606, 0.832); relaxed (1.989, -0.606, 0.832); force (0.001, 0.014, -0.035); work (0.000)
H18: at (1.374, -0.470, -0.789); relaxed (1.374, -0.470, -0.789); force (-0.022, 0.019, 0.052); work (0.000)
H19: at (-2.618, -0.549, 1.459); relaxed (-2.618, -0.549, 1.459); force (-0.511, 0.069, -0.038); work (0.000)
H20: at (-2.564, -2.259, 0.968); relaxed (-2.564, -2.259, 0.968); force (0.543, 0.005, 0.077); work (0.000)
H21: at (-4.063, -0.328, -1.854); relaxed (-4.063, -0.328, -1.854); force (-0.020, -0.013, -0.002); work (0.000)
H22: at (-4.498, -0.610, -0.203); relaxed (-4.498, -0.610, -0.203); force (-0.014, 0.013, 0.012); work (0.000)

Sum of the work: 1.567 eV. Energy above the relaxed shape: 1.859 eV